## Conformers, calculated (isolated molecules, atoms numbered as in the SMILES, hydrogens last, machine-learned potential, ±0.4 kJ/mol)

### COCS(=O)(=O)NCCN

conformer: shape, relative energy (kJ/mol)
1: C1-O2-C3-S4 -87°; O2-C3-S4-O5 62°; C3-S4-N7-C8 -71°; S4-N7-C8-C9 87°; N7-C8-C9-N10 47°; hydrogen bond N10-H···O2 2.29 Å, 0.0
2: C1-O2-C3-S4 89°; O2-C3-S4-O5 -57°; C3-S4-N7-C8 65°; S4-N7-C8-C9 151°; N7-C8-C9-N10 -62°, 3.5
3: C1-O2-C3-S4 -89°; O2-C3-S4-O5 55°; C3-S4-N7-C8 102°; S4-N7-C8-C9 81°; N7-C8-C9-N10 50°, 4.6
4: C1-O2-C3-S4 -88°; O2-C3-S4-O5 -172°; C3-S4-N7-C8 -49°; S4-N7-C8-C9 -64°; N7-C8-C9-N10 83°; hydrogen bond N10-H···O5 2.11 Å, 6.8
5: C1-O2-C3-S4 88°; O2-C3-S4-O5 -55°; C3-S4-N7-C8 -100°; S4-N7-C8-C9 -85°; N7-C8-C9-N10 -180°, 9.1

### COCS(=O)(=O)NCCO

1: C1-O2-C3-S4 -87°; O2-C3-S4-O5 -166°; C3-S4-N7-C8 -71°; S4-N7-C8-C9 110°; N7-C8-C9-O10 -67°; hydrogen bond O10-H···O2 1.98 Å, 0.0
2: C1-O2-C3-S4 -90°; O2-C3-S4-O5 -171°; C3-S4-N7-C8 112°; S4-N7-C8-C9 -74°; N7-C8-C9-O10 -57°; hydrogen bond O10-H···O2 2.05 Å, 0.4
3: C1-O2-C3-S4 -88°; O2-C3-S4-O5 57°; C3-S4-N7-C8 -50°; S4-N7-C8-C9 -63°; N7-C8-C9-O10 81°; hydrogen bond O10-H···O6 1.93 Å, 3.8
4: C1-O2-C3-S4 88°; O2-C3-S4-O5 -54°; C3-S4-N7-C8 -100°; S4-N7-C8-C9 -85°; N7-C8-C9-O10 -59°, 6.4
5: C1-O2-C3-S4 89°; O2-C3-S4-O5 172°; C3-S4-N7-C8 -90°; S4-N7-C8-C9 -87°; N7-C8-C9-O10 79°; hydrogen bond O10-H···O6 1.95 Å, 7.6

### COCS(=O)(=O)NCCl

1: C1-O2-C3-S4 -90°; O2-C3-S4-O5 53°; C3-S4-N7-C8 99°; S4-N7-C8-Cl9 89°, 0.0
2: C1-O2-C3-S4 -84°; O2-C3-S4-O5 71°; C3-S4-N7-C8 -79°; S4-N7-C8-Cl9 86°, 2.0
3: C1-O2-C3-S4 -88°; O2-C3-S4-O5 -175°; C3-S4-N7-C8 -114°; S4-N7-C8-Cl9 -85°, 2.3
4: C1-O2-C3-S4 -81°; O2-C3-S4-O5 -65°; C3-S4-N7-C8 80°; S4-N7-C8-Cl9 -86°, 2.4
5: C1-O2-C3-S4 -164°; O2-C3-S4-O5 -179°; C3-S4-N7-C8 -69°; S4-N7-C8-Cl9 99°, 5.5

### COCS(=O)(=O)NCO

1: C1-O2-C3-S4 -89°; O2-C3-S4-O5 54°; C3-S4-N7-C8 100°; S4-N7-C8-O9 72°; N7-C8-O9-H18 -67°; hydrogen bond O9-H···O5 2.24 Å, 0.0
2: C1-O2-C3-S4 -86°; O2-C3-S4-O5 52°; C3-S4-N7-C8 -98°; S4-N7-C8-O9 -72°; N7-C8-O9-H18 67°; hydrogen bond O9-H···O6 2.24 Å, 2.4
3: C1-O2-C3-S4 -81°; O2-C3-S4-O5 69°; C3-S4-N7-C8 -50°; S4-N7-C8-O9 96°; N7-C8-O9-H18 -48°; hydrogen bond O9-H···O2 2.00 Å, 6.3
4: C1-O2-C3-S4 -85°; O2-C3-S4-O5 -68°; C3-S4-N7-C8 -102°; S4-N7-C8-O9 -71°; N7-C8-O9-H18 67°; hydrogen bond O9-H···O6 2.22 Å, 8.3

### COCS(=O)(=O)NCOC(C)=O

1: C1-O2-C3-S4 80°; O2-C3-S4-O5 168°; C3-S4-N7-C8 -92°; S4-N7-C8-O9 78°; N7-C8-O9-C10 62°, 0.0
2: C1-O2-C3-S4 -90°; O2-C3-S4-O5 -173°; C3-S4-N7-C8 102°; S4-N7-C8-O9 83°; N7-C8-O9-C10 67°, 4.3
3: C1-O2-C3-S4 85°; O2-C3-S4-O5 -52°; C3-S4-N7-C8 -77°; S4-N7-C8-O9 94°; N7-C8-O9-C10 -123°, 7.2
4: C1-O2-C3-S4 -78°; O2-C3-S4-O5 -60°; C3-S4-N7-C8 -124°; S4-N7-C8-O9 -74°; N7-C8-O9-C10 -67°, 13.1
5: C1-O2-C3-S4 -77°; O2-C3-S4-O5 -35°; C3-S4-N7-C8 -134°; S4-N7-C8-O9 -71°; N7-C8-O9-C10 -67°; hydrogen bond N7-H···O12 2.29 Å, 14.9

### COCS(=O)(=O)NCS

1: C1-O2-C3-S4 -88°; O2-C3-S4-O5 58°; C3-S4-N7-C8 -66°; S4-N7-C8-S9 -167°; N7-C8-S9-H18 64°, 0.0
2: C1-O2-C3-S4 -89°; O2-C3-S4-O5 56°; C3-S4-N7-C8 97°; S4-N7-C8-S9 -178°; N7-C8-S9-H18 65°, 1.9
3: C1-O2-C3-S4 74°; O2-C3-S4-O5 -78°; C3-S4-N7-C8 -102°; S4-N7-C8-S9 -82°; N7-C8-S9-H18 68°, 3.7
4: C1-O2-C3-S4 74°; O2-C3-S4-O5 167°; C3-S4-N7-C8 -97°; S4-N7-C8-S9 -83°; N7-C8-S9-H18 68°, 6.7
5: C1-O2-C3-S4 172°; O2-C3-S4-O5 166°; C3-S4-N7-C8 -77°; S4-N7-C8-S9 -152°; N7-C8-S9-H18 64°, 9.1